Conformers (calculated, gas phase, atoms numbered as in the SMILES, hydrogens last, ±0.004 eV):

C=C[C@H]1CCC[C@H](NS(=O)(=O)[C@H]2SCN[C@H]3CN[C@H]23)C1

{"conformer": "1", "shape": "C1-C2-C3-C4 -3°; C6-C7-N8-S9 141°; C7-N8-S9-O10 -45°; N8-S9-C12-S13 55°", "delta_e_ev": 0.000}
{"conformer": "2", "shape": "C1-C2-C3-C4 -122°; C6-C7-N8-S9 65°; C7-N8-S9-O10 -63°; N8-S9-C12-S13 55°", "delta_e_ev": 0.043}
{"conformer": "3", "shape": "C1-C2-C3-C4 -2°; C6-C7-N8-S9 171°; C7-N8-S9-O10 104°; N8-S9-C12-S13 -53°", "delta_e_ev": 0.052}
{"conformer": "4", "shape": "C1-C2-C3-C4 -3°; C6-C7-N8-S9 150°; C7-N8-S9-O10 13°; N8-S9-C12-S13 55°; C2 on C3 equatorial; N8 on C7 axial; S9 on C12 equatorial; C17 on C16 equatorial; N18 on C19 equatorial", "delta_e_ev": 0.070}
{"conformer": "5", "shape": "C1-C2-C3-C4 -2°; C6-C7-N8-S9 173°; C7-N8-S9-O10 58°; N8-S9-C12-S13 173°; C2 on C3 equatorial; N8 on C7 axial; S9 on C12 equatorial; C17 on C16 equatorial; N18 on C19 equatorial", "delta_e_ev": 0.110}

C=C[C@H]1CCC[C@H](NS(=O)(=O)[C@@H]2SCN[C@@H]3CN[C@H]32)C1

{"conformer": "1", "shape": "C1-C2-C3-C4 -138°; C6-C7-N8-S9 -67°; C7-N8-S9-O10 -124°; N8-S9-C12-S13 -65°", "delta_e_ev": 0.000}
{"conformer": "2", "shape": "C1-C2-C3-C4 120°; C6-C7-N8-S9 157°; C7-N8-S9-O10 12°; N8-S9-C12-S13 -176°", "delta_e_ev": 0.004}
{"conformer": "3", "shape": "C1-C2-C3-C4 12°; C6-C7-N8-S9 150°; C7-N8-S9-O10 15°; N8-S9-C12-S13 61°; C2 on C3 axial; N8 on C7 equatorial; S9 on C12 equatorial; C17 on C16 equatorial; N18 on C19 equatorial", "delta_e_ev": 0.040}
{"conformer": "4", "shape": "C1-C2-C3-C4 -1°; C6-C7-N8-S9 74°; C7-N8-S9-O10 -88°; N8-S9-C12-S13 -178°", "delta_e_ev": 0.046}
{"conformer": "5", "shape": "C1-C2-C3-C4 -122°; C6-C7-N8-S9 132°; C7-N8-S9-O10 43°; N8-S9-C12-S13 -53°", "delta_e_ev": 0.060}

C=C[C@H]1CCC[C@@H](NS(=O)(=O)[C@H]2SCN[C@H]3CN[C@H]23)C1

{"conformer": "1", "shape": "C1-C2-C3-C4 -2°; C6-C7-N8-S9 -146°; C7-N8-S9-O10 -148°; N8-S9-C12-S13 -70°; C2 on C3 equatorial; N8 on C7 equatorial; S9 on C12 equatorial; C17 on C16 equatorial; N18 on C19 equatorial", "delta_e_ev": 0.000}
{"conformer": "2", "shape": "C1-C2-C3-C4 -2°; C6-C7-N8-S9 -159°; C7-N8-S9-O10 -142°; N8-S9-C12-S13 176°; C2 on C3 equatorial; N8 on C7 equatorial; S9 on C12 equatorial; C17 on C16 equatorial; N18 on C19 equatorial", "delta_e_ev": 0.003}
{"conformer": "3", "shape": "C1-C2-C3-C4 166°; C6-C7-N8-S9 -91°; C7-N8-S9-O10 158°; N8-S9-C12-S13 52°; C2 on C3 axial; N8 on C7 axial; S9 on C12 equatorial; C17 on C16 equatorial; N18 on C19 equatorial", "delta_e_ev": 0.012}
{"conformer": "4", "shape": "C1-C2-C3-C4 121°; C6-C7-N8-S9 -81°; C7-N8-S9-O10 -7°; N8-S9-C12-S13 -57°", "delta_e_ev": 0.054}
{"conformer": "5", "shape": "C1-C2-C3-C4 -122°; C6-C7-N8-S9 -88°; C7-N8-S9-O10 26°; N8-S9-C12-S13 -178°", "delta_e_ev": 0.064}

Cl[P@H]Cc1cccs1

{"conformer": "1", "shape": "Cl1-P2-C3-C4 -166°; P2-C3-C4-C5 -84°", "delta_e_ev": 0.000}
{"conformer": "2", "shape": "Cl1-P2-C3-C4 -53°; P2-C3-C4-C5 98°", "delta_e_ev": 0.013}
{"conformer": "3", "shape": "Cl1-P2-C3-C4 75°; P2-C3-C4-C5 -96°", "delta_e_ev": 0.027}
{"conformer": "4", "shape": "Cl1-P2-C3-C4 -59°; P2-C3-C4-C5 -90°", "delta_e_ev": 0.039}

14
Cl[P@H]Cc1cccs1 conformer 1, 0.000 eV
Cl -3.78 -1.37 1.38
P -2.14 -1.28 0.12
C -0.98 -0.29 1.17
C 0.14 0.17 0.29
C 1.27 -0.51 -0.08
C 2.08 0.21 -0.98
C 1.56 1.43 -1.30
S 0.07 1.70 -0.50
H -2.60 -0.17 -0.64
H -1.50 0.54 1.64
H -0.60 -0.95 1.95
H 1.50 -1.50 0.30
H 3.02 -0.15 -1.38
H 1.96 2.18 -1.96

14
Cl[P@H]Cc1cccs1 conformer 2, 0.013 eV
Cl -0.65 2.82 0.89
P 1.32 2.26 1.05
C 1.42 0.97 -0.28
C 0.41 -0.12 -0.22
C -0.77 -0.22 -0.92
C -1.52 -1.38 -0.58
C -0.91 -2.14 0.37
S 0.59 -1.45 0.86
H 1.13 1.34 2.12
H 1.34 1.50 -1.23
H 2.44 0.58 -0.21
H -1.08 0.52 -1.64
H -2.47 -1.63 -1.02
H -1.24 -3.06 0.81

14
Cl[P@H]Cc1cccs1 conformer 3, 0.027 eV
Cl 2.83 1.29 0.41
P 2.17 -0.36 1.46
C 0.36 0.04 1.54
C -0.32 -0.19 0.23
C -0.59 0.74 -0.74
C -1.20 0.17 -1.89
C -1.38 -1.18 -1.78
S -0.81 -1.76 -0.27
H 2.47 0.15 2.74
H -0.05 -0.62 2.32
H 0.22 1.07 1.86
H -0.35 1.78 -0.63
H -1.50 0.73 -2.76
H -1.83 -1.86 -2.48

14
Cl[P@H]Cc1cccs1 conformer 4, 0.039 eV
Cl 2.40 2.10 0.87
P 0.40 2.57 1.09
C -0.32 0.90 1.43
C -0.13 -0.15 0.39
C -0.96 -0.43 -0.67
C -0.49 -1.49 -1.48
C 0.69 -2.01 -1.03
S 1.23 -1.20 0.38
H 0.09 2.58 -0.29
H 0.07 0.59 2.40
H -1.39 1.10 1.56
H -1.88 0.10 -0.84
H -1.00 -1.86 -2.36
H 1.28 -2.81 -1.44